**Electron affinities of radicals, computed (gas phase, 298.15 K, ±2 kJ/mol)**

| radical | anion | electron affinity (kJ/mol) |
| --- | --- | --- |
| N#Cc1cc2ccc(C[O])cc2o1 | N#Cc1cc2ccc(C[O-])cc2o1 | 248.7 |